Computed positions (Å) and forces (kcal/mol/Å, ±0.2), a distorted molecule. Atoms in the order of the SMILES, hydrogens last

C=CO[C@H](/C=C/C(C)C)CF:

Energy above the relaxed shape: 6.2 kcal/mol

26
positions, forces
C 1.150 0.009 2.782 -0.1 0.2 0.8
C 0.396 -1.066 2.552 0.1 0.1 0.5
O 0.312 -1.803 1.417 0.0 0.1 -0.6
C 1.231 -1.509 0.378 2.7 -1.3 -1.4
C 0.821 -0.334 -0.464 -47.2 7.0 18.2
C -0.425 0.234 -0.342 113.3 35.3 -94.4
C -0.785 1.425 -1.248 -9.8 -14.6 18.8
C -1.073 2.641 -0.369 -0.6 1.3 -1.8
C -2.013 1.063 -2.080 0.2 2.1 -1.2
C 1.302 -2.749 -0.482 0.7 0.0 0.2
F 1.936 -3.774 0.195 -0.1 -0.2 -0.1
H 1.789 0.457 2.039 -0.1 0.0 0.0
H 1.105 0.462 3.760 0.2 -0.1 -0.4
H -0.263 -1.474 3.306 0.2 0.1 -0.1
H 2.220 -1.337 0.815 0.7 -0.5 0.6
H 1.564 0.013 -1.176 -5.1 3.0 0.0
H -1.092 -0.093 0.326 -55.9 -27.7 56.6
H 0.039 1.667 -1.924 1.7 -5.1 3.8
H -1.371 3.494 -0.979 0.0 0.4 0.5
H -0.198 2.921 0.215 0.0 0.0 0.1
H -1.887 2.422 0.325 0.2 0.4 -0.1
H -1.812 0.215 -2.733 0.0 -0.1 0.1
H -2.848 0.800 -1.429 -0.4 0.0 0.0
H -2.323 1.908 -2.696 -0.5 -0.2 -0.4
H 0.295 -3.076 -0.737 0.0 -0.1 0.1
H 1.868 -2.545 -1.391 -0.1 0.0 0.2